Bond lengths and angles (calculated, isolated molecules, atoms numbered as in the SMILES, hydrogens last):

Cc1ccc(CNC(=O)[C@@H](N)F)cc1

bond	length (Å)
C1-C2	1.503
C2:C3	1.393
C3:C4	1.391
C4:C5	1.391
C5-C6	1.506
C6-N7	1.455
N7-C8	1.344
C8=O9	1.221
C8-C10	1.532
C10-N11	1.406
C10-F12	1.405
C5:C13	1.395
C13:C14	1.388
C14:C2	1.396

angle	value (degrees)
C1-C2-C3	121.0
C1-C2-C14	120.8
C3-C2-C14	118.2
C2-C3-C4	120.8
C3-C4-C5	120.7
C4-C5-C6	120.8
C4-C5-C13	118.8
C6-C5-C13	120.4
C5-C6-N7	112.9
C6-N7-C8	121.5
N7-C8-O9	124.9
N7-C8-C10	114.8
O9-C8-C10	120.2
C8-C10-N11	110.2

N#C[C@@H](N)C(=O)NCC1CCC1

bond	length (Å)
N1#C2	1.156
C2-C3	1.473
C3-N4	1.457
C3-C5	1.541
C5=O6	1.215
C5-N7	1.344
N7-C8	1.451
C8-C9	1.512
C9-C10	1.545
C10-C11	1.545
C11-C12	1.545
C12-C9	1.546

angle	value (degrees)
N1-C2-C3	174.6
C2-C3-N4	113.2
C2-C3-C5	109.3
N4-C3-C5	112.9
C3-C5-O6	120.3
C3-C5-N7	113.7
O6-C5-N7	125.9
C5-N7-C8	122.1
N7-C8-C9	112.2
C8-C9-C10	117.9
C8-C9-C12	118.3
C10-C9-C12	88.3
C9-C10-C11	88.2
C10-C11-C12	88.3

N#C[C@@H](N)C(=O)NCc1ccc(Cl)cc1

bond	length (Å)
N1#C2	1.156
C2-C3	1.473
C3-N4	1.456
C3-C5	1.540
C5=O6	1.216
C5-N7	1.344
N7-C8	1.453
C8-C9	1.507
C9:C10	1.397
C10:C11	1.388
C11:C12	1.390
C12-Cl13	1.731
C12:C14	1.386
C14:C15	1.392
C15:C9	1.391

angle	value (degrees)
N1-C2-C3	175.0
C2-C3-N4	113.6
C2-C3-C5	109.3
N4-C3-C5	112.6
C3-C5-O6	120.7
C3-C5-N7	113.8
O6-C5-N7	125.4
C5-N7-C8	121.5
N7-C8-C9	112.8
C8-C9-C10	120.1
C8-C9-C15	120.8
C10-C9-C15	119.1
C9-C10-C11	120.6
C10-C11-C12	119.3

N#CC[C@@H](N)C(=O)NCC(=O)O

bond	length (Å)
N1#C2	1.156
C2-C3	1.462
C3-C4	1.538
C4-N5	1.453
C4-C6	1.529
C6=O7	1.219
C6-N8	1.350
N8-C9	1.432
C9-C10	1.515
C10=O11	1.199
C10-O12	1.345

angle	value (degrees)
N1-C2-C3	175.7
C2-C3-C4	110.2
C3-C4-N5	115.7
C3-C4-C6	109.0
N5-C4-C6	111.7
C4-C6-O7	121.2
C4-C6-N8	115.1
O7-C6-N8	123.7
C6-N8-C9	119.3
N8-C9-C10	112.1
C9-C10-O11	125.7
C9-C10-O12	110.5
O11-C10-O12	123.8

N#CC[C@@H](N)C(=O)NC[C@H]1CO1

bond	length (Å)
N1#C2	1.156
C2-C3	1.460
C3-C4	1.535
C4-N5	1.452
C4-C6	1.530
C6=O7	1.221
C6-N8	1.347
N8-C9	1.441
C9-C10	1.507
C10-C11	1.457
C11-O12	1.436
O12-C10	1.428

angle	value (degrees)
N1-C2-C3	176.8
C2-C3-C4	110.3
C3-C4-N5	115.4
C3-C4-C6	108.3
N5-C4-C6	111.9
C4-C6-O7	120.9
C4-C6-N8	114.6
O7-C6-N8	124.5
C6-N8-C9	122.0
N8-C9-C10	112.8
C9-C10-C11	122.4
C9-C10-O12	115.7
C11-C10-O12	59.7
C10-C11-O12	59.1

N#CC[C@@H](N)C(=O)NCCC(=O)O

bond	length (Å)
N1#C2	1.157
C2-C3	1.463
C3-C4	1.539
C4-N5	1.453
C4-C6	1.533
C6=O7	1.224
C6-N8	1.341
N8-C9	1.446
C9-C10	1.520
C10-C11	1.503
C11=O12	1.206
C11-O13	1.343

angle	value (degrees)
N1-C2-C3	175.1
C2-C3-C4	109.4
C3-C4-N5	115.0
C3-C4-C6	107.9
N5-C4-C6	111.8
C4-C6-O7	120.5
C4-C6-N8	115.4
O7-C6-N8	124.1
C6-N8-C9	120.7
N8-C9-C10	111.6
C9-C10-C11	111.9
C10-C11-O12	125.5
C10-C11-O13	111.8
O12-C11-O13	122.7